**Reaction enthalpies from bond strengths, calculated (gas phase, 298.15 K, bond dissociation enthalpies in kJ/mol, machine-learned potential, ±2 kJ/mol)**

C=CC1C=CNC=C1 + CCl → C + C=CC1(Cl)C=CNC=C1
Broken: H-C in C=CC1C=CNC=C1 263, C-Cl in CCl 350
Formed: H-C in C 438, C-Cl in C=CC1(Cl)C=CNC=C1 221
ΔH = 613 - 659 = -46 kJ/mol